Bond dissociation enthalpy by substituent, computed (isolated molecules, 298.15 K, machine-learned potential, ±0.02 eV):

substituent      molecule               product                           bond dissociation enthalpy (eV)
mercapto         CC(=O)NCCCCS           [CH2]NC(C)=O + [CH2]CCS           3.593
aminomethyl      CC(=O)NCCCCCN          [CH2]NC(C)=O + [CH2]CCCN          3.616
ethynyl          C#CCCCCNC(C)=O         C#CCC[CH2] + [CH2]NC(C)=O         3.625
benzyl           CC(=O)NCCCCCc1ccccc1   [CH2]NC(C)=O + [CH2]CCCc1ccccc1   3.632
trifluoromethyl  CC(=O)NCCCCC(F)(F)F    [CH2]NC(C)=O + [CH2]CCC(F)(F)F    3.641
methoxy          COCCCCNC(C)=O          [CH2]CCOC + [CH2]NC(C)=O          3.687
methylsulfonyl   CC(=O)NCCCCS(C)(=O)=O  [CH2]NC(C)=O + [CH2]CCS(C)(=O)=O  3.711
hydroxy          CC(=O)NCCCCO           [CH2]NC(C)=O + [CH2]CCO           3.761

substituent      molecule                        product                                  bond dissociation enthalpy (eV)
allyl            C=CCC(N)C(=O)NCS(C)(=O)=O       C=CCC([NH])C(=O)NCS(C)(=O)=O + [H]       4.359
cyclopropyl      CS(=O)(=O)CNC(=O)C(N)C1CC1      CS(=O)(=O)CNC(=O)C([NH])C1CC1 + [H]      4.376
amino            CS(=O)(=O)CNC(=O)C(N)N          CS(=O)(=O)CNC(=O)C([NH])N + [H]          4.394
benzyl           CS(=O)(=O)CNC(=O)C(N)Cc1ccccc1  CS(=O)(=O)CNC(=O)C([NH])Cc1ccccc1 + [H]  4.423
acetoxy          CC(=O)OC(N)C(=O)NCS(C)(=O)=O    CC(=O)OC([NH])C(=O)NCS(C)(=O)=O + [H]    4.453
methoxycarbonyl  COC(=O)C(N)C(=O)NCS(C)(=O)=O    COC(=O)C([NH])C(=O)NCS(C)(=O)=O + [H]    4.458
formyl           CS(=O)(=O)CNC(=O)C(N)C=O        CS(=O)(=O)CNC(=O)C([NH])C=O + [H]        4.459
acetamido        CC(=O)NC(N)C(=O)NCS(C)(=O)=O    CC(=O)NC([NH])C(=O)NCS(C)(=O)=O + [H]    4.509

substituent     molecule                             product                                     bond dissociation enthalpy (eV)
hydroxymethyl   O=C(CC(O)CO)C[N+](=O)[O-]            O=[C]CC(O)CO + [CH2][N+](=O)[O-]            3.494
4-chlorophenyl  O=C(CC(O)c1ccc(Cl)cc1)C[N+](=O)[O-]  O=[C]CC(O)c1ccc(Cl)cc1 + [CH2][N+](=O)[O-]  3.499
H               O=C(CCO)C[N+](=O)[O-]                O=[C]CCO + [CH2][N+](=O)[O-]                3.505
methyl          CC(O)CC(=O)C[N+](=O)[O-]             CC(O)C[C]=O + [CH2][N+](=O)[O-]             3.506
chloromethyl    O=C(CC(O)CCl)C[N+](=O)[O-]           O=[C]CC(O)CCl + [CH2][N+](=O)[O-]           3.510
methylsulfonyl  CS(=O)(=O)C(O)CC(=O)C[N+](=O)[O-]    CS(=O)(=O)C(O)C[C]=O + [CH2][N+](=O)[O-]    3.627